Computed positions (Å), a relaxed molecule. Atoms in the order of the SMILES, hydrogens last

28
C12H13FOS
C 2.248 -2.548 -0.177
S 1.319 -2.751 1.347
O 1.897 -3.920 2.047
C 1.955 -1.293 2.139
C 1.112 -0.644 3.188
C 1.307 0.054 1.867
C 0.181 0.173 0.925
C 0.077 1.158 0.025
C -1.012 1.349 -0.938
C -2.066 0.439 -1.087
C -3.079 0.659 -2.008
C -3.032 1.801 -2.789
F -4.010 2.016 -3.684
C -2.010 2.724 -2.680
C -1.004 2.486 -1.751
H 3.309 -2.532 0.067
H 2.020 -3.404 -0.806
H 1.938 -1.623 -0.662
H 3.029 -1.329 2.278
H 0.135 -1.073 3.369
H 1.610 -0.249 4.060
H 2.001 0.884 1.855
H -0.589 -0.587 0.996
H 0.862 1.908 -0.008
H -2.101 -0.456 -0.482
H -3.894 -0.038 -2.130
H -2.006 3.601 -3.308
H -0.196 3.199 -1.651

Bonds of each atom but hydrogen, with their lengths:
C1: S2 1.796, H16 1.089, H17 1.086, H18 1.089
S2: C1 1.796, O3 1.480, C4 1.777
O3: S2 1.480
C4: S2 1.777, C5 1.494, C6 1.519, H19 1.084
C5: C4 1.494, C6 1.507, H20 1.082, H21 1.079
C6: C4 1.519, C5 1.507, C7 1.473, H22 1.082
C7: C6 1.473, C8 1.338, H23 1.084
C8: C7 1.338, C9 1.466, H24 1.086
C9: C8 1.466, C10 1.400, C15 1.398
C10: C9 1.400, C11 1.387, H25 1.081
C11: C10 1.387, C12 1.384, H26 1.079
C12: C11 1.384, F13 1.343, C14 1.381
F13: C12 1.343
C14: C12 1.381, C15 1.390, H27 1.079
C15: C9 1.398, C14 1.390, H28 1.082

Double bonds: S2=O3, C7=C8
Aromatic bonds: C9:C10, C9:C15, C10:C11, C11:C12, C12:C14, C14:C15

C7=C8 E: C6 and C9 on opposite sides

SMILES: C[S@@](=O)[C@@H]1C[C@@H]1/C=C/c1ccc(F)cc1